**Reaction enthalpies from bond strengths, calculated (isolated molecules, 298.15 K, bond dissociation enthalpies in kcal/mol, ±0.5 kcal/mol)**

C#CCC(C=O)C=CC#N + O (water) -> N#CC=CO + C#CCCC=O
Broken: C-C in C#CCC(C=O)C=CC#N 94.0, O-H in O (water) 118.6
Formed: C-O in N#CC=CO 115.5, C-H in C#CCCC=O 92.1
ΔH = 212.6 - 207.6 = 5.0 kcal/mol

C#CCC(C=O)C=CCC(=O)O + N (ammonia) -> NCC(C=O)C=CCC(=O)O + C#C (acetylene)
Broken: C-C in C#CCC(C=O)C=CCC(=O)O 126.0, N-H in N (ammonia) 107.2
Formed: C-N in NCC(C=O)C=CCC(=O)O 87.7, C-H in C#C (acetylene) 133.2
ΔH = 233.2 - 220.9 = 12.3 kcal/mol